Calculated positions (Å) and forces (eV/Å, ±0.009), distorted molecules. Atoms in the order of the SMILES, hydrogens last

**OC/C=C/C=N\B(O)O**

Energy above the relaxed shape: 0.864 eV

atom x y z Fx Fy Fz
O1 0.824 -3.307 -1.346 -0.331 0.133 1.064
C2 0.978 -2.491 -0.165 1.936 0.616 -2.969
C3 1.026 -1.081 -0.573 0.244 2.405 0.009
C4 0.307 -0.076 -0.026 0.089 0.769 -1.870
C5 0.380 1.367 -0.593 -0.488 -1.394 2.186
N6 -0.291 2.340 -0.102 0.268 -0.458 -1.342
B7 -1.348 2.288 0.858 -0.505 -0.465 2.334
O8 -1.073 2.439 2.234 1.616 0.434 -1.220
O9 -2.687 2.053 0.582 2.299 0.732 6.059
H10 -0.011 -3.024 -1.710 -0.302 -0.134 -0.412
H11 1.931 -2.754 0.213 0.858 -0.474 0.601
H12 0.270 -2.534 0.564 -2.270 -1.068 1.917
H13 1.738 -0.724 -1.315 0.119 -0.625 -0.171
H14 -0.459 -0.311 0.680 -0.399 0.200 0.622
H15 1.131 1.511 -1.363 0.043 0.174 -0.155
H16 -0.100 2.636 2.372 -1.937 -0.417 -0.293
H17 -2.825 2.005 -0.274 -1.239 -0.429 -6.361

**N[C@@H](CC(=O)O)C(=O)NC[C@@H]1CO1**

Energy above the relaxed shape: 2.566 eV

atom x y z Fx Fy Fz
N1 0.220 -0.222 -2.322 -0.952 3.757 -1.154
C2 0.933 -0.652 -1.264 5.813 0.646 0.472
C3 1.952 0.418 -0.736 -2.424 3.691 0.091
C4 2.930 1.030 -1.653 1.292 -3.835 -6.350
O5 3.018 0.541 -2.879 -0.222 2.795 4.931
O6 3.846 1.874 -1.177 -3.517 -0.868 3.129
C7 0.211 -0.982 -0.097 -1.157 -4.954 5.748
O8 0.733 -1.737 0.832 -1.244 2.671 -2.679
N9 -1.094 -0.680 -0.037 -1.341 1.371 -1.998
C10 -2.015 -1.043 1.067 0.605 6.997 -1.484
C11 -1.820 0.100 2.109 0.786 -1.576 0.895
C12 -2.947 0.581 2.934 -1.752 -2.085 0.120
O13 -2.474 1.328 1.836 0.536 0.555 -0.044
H14 0.758 0.232 -3.027 0.362 0.002 -0.388
H15 -0.375 -0.869 -2.677 -1.870 -2.173 -1.381
H16 1.630 -1.452 -1.499 -0.168 -0.811 0.161
H17 1.305 1.352 -0.432 0.938 -1.534 -0.089
H18 2.487 0.136 0.128 0.281 -0.709 1.100
H19 4.460 2.038 -1.817 2.519 0.637 -3.017
H20 -1.426 -0.018 -0.802 0.537 -1.271 1.549
H21 -1.745 -1.902 1.423 1.599 -5.029 2.168
H22 -3.023 -1.035 0.727 -0.683 -0.020 -0.475
H23 -0.746 0.101 2.531 -1.792 0.430 -0.767
H24 -2.840 0.880 3.993 0.246 0.382 -0.957
H25 -3.961 0.066 2.725 1.607 0.933 0.419

**C(/Cc1ccccc1)=C(\c1cccs1)C1CC1**

Energy above the relaxed shape: 0.618 eV

atom x y z Fx Fy Fz
C1 -0.575 -0.162 -0.549 0.048 -0.054 -0.004
C2 -0.355 -1.620 -0.274 -0.043 -0.002 -0.046
C3 -0.867 -1.996 1.096 0.027 0.013 0.039
C4 -1.853 -2.965 1.259 -0.007 -0.018 0.000
C5 -2.315 -3.307 2.527 -0.011 0.003 0.005
C6 -1.794 -2.678 3.650 0.006 -0.001 0.009
C7 -0.810 -1.705 3.499 -0.002 -0.001 -0.031
C8 -0.353 -1.366 2.232 -0.018 -0.013 -0.008
C9 0.358 0.745 -0.887 0.100 0.268 -0.230
C10 0.022 2.169 -1.012 -0.012 -0.008 0.010
C11 0.893 3.220 -1.159 -0.014 0.042 0.007
C12 0.248 4.485 -1.213 -0.025 -0.016 -0.002
C13 -1.109 4.380 -1.116 0.011 -0.009 0.014
S14 -1.606 2.749 -0.950 0.011 -0.002 -0.005
C15 1.794 0.398 -1.110 1.178 0.081 -0.700
C16 2.552 0.748 -2.441 -9.831 -3.339 -0.217
C17 2.185 -0.720 -2.040 0.873 1.230 0.101
H18 -1.594 0.180 -0.396 0.012 0.017 0.012
H19 -0.881 -2.222 -1.020 0.012 0.008 0.011
H20 0.702 -1.862 -0.348 0.025 -0.008 0.001
H21 -2.262 -3.459 0.387 -0.003 0.000 -0.004
H22 -3.082 -4.061 2.635 0.009 0.004 -0.004
H23 -2.152 -2.940 4.636 0.000 0.001 -0.008
H24 -0.401 -1.209 4.368 0.005 0.004 0.012
H25 0.405 -0.602 2.115 0.005 0.005 0.003
H26 1.961 3.087 -1.222 -0.002 -0.009 -0.006
H27 0.765 5.426 -1.323 0.004 0.001 0.001
H28 -1.843 5.166 -1.135 -0.005 0.010 -0.006
H29 2.438 0.541 -0.250 -0.082 -0.144 0.149
H30 3.447 1.069 -2.446 6.142 2.108 0.073
H31 1.789 1.125 -3.200 1.595 -0.219 0.914
H32 1.387 -1.243 -2.545 0.078 0.199 -0.241
H33 3.033 -1.330 -1.768 -0.083 -0.153 0.151

**C=C(C)C(=C)/C=C/C1CCC1**

Energy above the relaxed shape: 0.362 eV

atom x y z Fx Fy Fz
C1 3.340 0.265 -0.537 0.373 2.093 0.673
C2 2.234 -0.017 -1.167 -1.328 -2.156 -1.206
C3 1.916 -1.455 -1.617 0.981 0.886 -0.766
C4 1.230 0.983 -1.536 -0.597 -0.673 1.184
C5 1.500 1.913 -2.413 -0.258 2.150 -1.987
C6 -0.077 0.945 -0.910 -1.021 -1.176 2.263
C7 -0.380 0.165 0.198 -0.544 1.982 -2.281
C8 -1.723 0.165 0.848 0.782 0.354 0.089
C9 -1.776 0.419 2.390 -0.024 0.373 0.098
C10 -2.922 -0.615 2.453 1.151 -1.553 0.655
C11 -2.394 -1.187 1.108 -0.168 -0.617 0.265
H12 4.064 -0.440 -0.291 1.029 -1.210 0.297
H13 3.524 1.288 -0.221 0.057 -0.130 -0.042
H14 1.859 -1.525 -2.721 0.104 0.230 0.466
H15 2.701 -2.137 -1.293 -0.109 -0.044 0.128
H16 0.962 -1.763 -1.267 -0.765 -0.364 0.485
H17 2.434 1.951 -2.946 0.226 0.038 0.057
H18 0.739 2.668 -2.706 0.581 -0.624 0.284
H19 -0.860 1.622 -1.266 0.334 -0.205 -0.113
H20 0.383 -0.451 0.597 0.594 -0.650 0.475
H21 -2.399 0.858 0.336 0.078 -0.164 0.037
H22 -2.026 1.448 2.713 0.398 -0.549 -0.086
H23 -0.838 0.050 2.867 -0.749 0.324 -0.227
H24 -2.943 -1.333 3.299 0.083 0.530 -0.371
H25 -3.896 -0.195 2.367 -0.656 0.512 -0.227
H26 -3.146 -1.526 0.403 -0.008 -0.048 -0.221
H27 -1.641 -2.003 1.237 -0.545 0.688 0.070